# Computed enthalpies of isomers (isolated molecules, 298.15 K, from a machine-learned potential, ±0.5 kcal/mol)

## C8H9NOS

isomer	enthalpy above the lowest of these (kcal/mol)
N=C(S)COc1ccccc1	8.5
CSc1cccnc1C(C)=O	0.0

## C6H10OS

isomer	enthalpy above the lowest of these (kcal/mol)
O=C[C@H]1CCC[C@@H]1S	0.3
C=C[C@H]1C[C@@H]1[S@@](C)=O	44.4
C=CC(C=C)[S@](C)=O	40.0
CS[C@H]1O[C@@H]1C1CC1	43.2
C=C(C)[C@H]1O[C@@H]1SC	34.4
CO[C@H]1C[C@H]1/C=C\S	41.6
S[C@H]1CC[C@@H]1[C@H]1CO1	39.0
C=CCO[C@H](S)C=C	35.0
O=C[C@H]1CC[C@H](S)C1	0.0
CC(=O)C[C@H]1C[C@H]1S	13.9
C=CCOC/C=C\S	36.8
OC/C=C/[C@H]1C[C@H]1S	33.0

## C5H7N5O3

isomer	enthalpy above the lowest of these (kcal/mol)
CC(=O)NCOC(=O)n1ncnn1	0.0
CN(O)c1nnnc(NO)c1C=O	96.9
O=C(CCc1nnn[nH]1)O/C=N\O	37.8